## Calculated enthalpies of homolysis of OCc1ccccc1C(F)(F)F (isolated molecules, 298.15 K, machine-learned potential, ±0.5 kcal/mol)

{"bond": "C-O", "radicals_formed": "[OH] + [CH2]c1ccccc1C(F)(F)F", "enthalpy_of_homolysis_kcal_per_mol": 81.4}
{"bond": "C-H", "radicals_formed": "O[CH]c1ccccc1C(F)(F)F + [H]", "enthalpy_of_homolysis_kcal_per_mol": 82.6}
{"bond": "C-C", "radicals_formed": "[CH2]O + FC(F)(F)c1[c]cccc1", "enthalpy_of_homolysis_kcal_per_mol": 99.4}
{"bond": "O-H", "radicals_formed": "[O]Cc1ccccc1C(F)(F)F + [H]", "enthalpy_of_homolysis_kcal_per_mol": 105.0}
{"bond": "C-C", "radicals_formed": "OCc1[c]cccc1 + F[C](F)F", "enthalpy_of_homolysis_kcal_per_mol": 109.5}
{"bond": "C-H", "radicals_formed": "OCc1c[c]ccc1C(F)(F)F + [H]", "enthalpy_of_homolysis_kcal_per_mol": 113.0}
{"bond": "C-H", "radicals_formed": "OCc1[c]cccc1C(F)(F)F + [H]", "enthalpy_of_homolysis_kcal_per_mol": 113.4}
{"bond": "C-H", "radicals_formed": "OCc1cc[c]cc1C(F)(F)F + [H]", "enthalpy_of_homolysis_kcal_per_mol": 113.5}
{"bond": "C-H", "radicals_formed": "OCc1ccc[c]c1C(F)(F)F + [H]", "enthalpy_of_homolysis_kcal_per_mol": 113.8}
{"bond": "C-F", "radicals_formed": "OCc1ccccc1[C](F)F + [F]", "enthalpy_of_homolysis_kcal_per_mol": 120.2}